Calculated isomers (isolated molecules, 298.15 K)

**C4H5N3O2 (±0.008 eV)**

isomer,relative enthalpy (eV)
COC(=O)/C=C\N=[N+]=[N-],0.161
COC(=O)/C=C/N=[N+]=[N-],0.000

**C6H10O4Si (±0.009 eV)**

isomer,relative enthalpy (eV)
COC(=O)/C=C\C(=O)OC[SiH3],0.175
COC(=O)/C=C/C(=O)OC[SiH3],0.000

**C8H10O2Si (±0.009 eV)**

isomer,relative enthalpy (eV)
[SiH3][C@H]1O[C@@H]1Oc1ccccc1,0.010
[SiH3][C@H]1O[C@H]1Oc1ccccc1,0.000

**C13H13N3O3S (±0.013 eV)**

isomer,relative enthalpy (eV)
COC(=O)Sc1cc(/C=N\O)cc2cccc(NN)c12,0.137
COC(=O)Sc1cc(/C=N/O)cc2cccc(NN)c12,0.000

**C8H14ClNOS (±0.02 eV)**

isomer,relative enthalpy (eV)
O/N=C/[C@]1(Cl)CCCCSCC1,0.969
C=C[C@H]1CSC[C@@H](Cl)[C@]1(N)OC,0.000

**C10H13BrS (±0.02 eV)**

isomer,relative enthalpy (eV)
C=C(C)CC[C@H](Br)c1cccs1,0.840
CSc1c(Br)cccc1C(C)C,0.318
CS[C@H](Br)Cc1ccc(C)cc1,0.140
SCC[C@H](Br)Cc1ccccc1,0.078
Cc1ccc([C@H](Br)CCS)cc1,0.026
Br[C@@H]1CC[C@@H](c2cccs2)CC1,0.000

**C4H9NS (±0.007 eV)**

isomer,relative enthalpy (eV)
CC/C=N\CS,0.146
CC/C=N/CS,0.000

**C9H11Br (±0.009 eV)**

isomer,relative enthalpy (eV)
C=C(C)[C@@H]1C=C[C@@H](Br)C=C1,0.022
C=C(C)[C@@H]1C=C[C@H](Br)C=C1,0.000